# Geometry (computed, gas phase, Å, at the energy minimum)

## CC(=O)/C=C/C(=O)OC[N+](=O)[O-], C6H7NO5

Rotational constants (GHz): 2.959, 0.343, 0.338

19
CC(=O)/C=C/C(=O)OC[N+](=O)[O-] C6H7NO5
C -0.606 -0.766 -0.319
O -1.878 -2.693 -3.727
O -0.834 -0.842 -3.262
C 0.869 0.643 1.007
H 2.691 2.939 2.853
C 2.562 1.986 2.351
O 0.384 2.806 1.821
H -1.854 -2.762 -1.189
O -1.857 -0.717 -0.868
C -0.309 0.486 0.399
H -1.056 1.267 0.415
N -1.569 -1.769 -2.995
C -2.199 -1.829 -1.621
O 0.112 -1.722 -0.423
H -3.270 -1.818 -1.785
H 2.695 1.168 3.060
H 1.605 -0.150 0.969
H 3.321 1.864 1.577
C 1.194 1.907 1.738

## CC(=O)/C=C/C(=O)OCc1cccs1, C10H10O3S

Rotational constants (GHz): 1.446, 0.230, 0.227

24
CC(=O)/C=C/C(=O)OCc1cccs1 C10H10O3S
H 0.846 3.389 4.313
C 0.532 2.634 3.601
O -1.113 -0.873 0.313
H -0.289 0.587 2.108
H -0.229 -0.687 -3.133
O -1.049 0.892 -1.091
C -0.408 1.154 1.196
H -2.080 -2.520 -0.318
O 0.510 4.476 2.092
C 1.538 -3.446 -2.480
C 0.151 -1.606 -2.714
H -0.288 2.987 0.183
C 0.315 3.289 2.262
C -1.547 -1.701 -0.792
C -0.397 -2.187 -1.603
H 1.297 1.861 3.525
C 1.263 -2.330 -3.220
S 0.451 -3.619 -1.173
H 1.831 -2.039 -4.089
H 2.315 -4.173 -2.638
H -2.228 -1.126 -1.414
C -0.883 0.414 0.003
C -0.152 2.464 1.120
H -0.385 2.158 3.948